**Conformers of CC(C)[C@H](F)Cc1ccncc1 (calculated, gas phase, atoms numbered as in the SMILES, hydrogens last, ±0.4 kJ/mol)**

| conformer | shape | ΔE (kJ/mol) |
| --- | --- | --- |
| 1 | C1-C2-C4-F5 -179°; C2-C4-C6-C7 50°; C4-C6-C7-C8 -117° | 0.00 |
| 2 | C1-C2-C4-F5 -52°; C2-C4-C6-C7 -175°; C4-C6-C7-C8 101° | 2.10 |
| 3 | C1-C2-C4-F5 -162°; C2-C4-C6-C7 -69°; C4-C6-C7-C8 -64° | 6.24 |
| 4 | C1-C2-C4-F5 180°; C2-C4-C6-C7 -88°; C4-C6-C7-C8 -57° | 6.79 |
| 5 | C1-C2-C4-F5 53°; C2-C4-C6-C7 61°; C4-C6-C7-C8 66° | 9.51 |